Reaction enthalpies from bond strengths, computed (gas phase, 298.15 K, bond dissociation enthalpies in kJ/mol, machine-learned potential, ±1.9 kJ/mol)

CC#CCCCN + N → CC#CCC(N)CN + [H][H]; broken C-H in CC#CCCCN 417.4, N-H in N 448.6; formed C-N in CC#CCC(N)CN 370.6, H-H in [H][H] 435.4; ΔH 866.0 - 806.0 = 60.0 kJ/mol

CC#CCCCl + BrBr → ClCCBr + CC#CBr; broken C-C in CC#CCCCl 518.0, Br-Br in BrBr 192.5; formed C-Br in ClCCBr 293.3, C-Br in CC#CBr 399.8; ΔH 710.5 - 693.1 = 17.4 kJ/mol

CC#CCCN + BrBr → Br + CC#CC(Br)CN; broken H-C in CC#CCCN 374.9, Br-Br in BrBr 192.5; formed H-Br in Br 364.7, C-Br in CC#CC(Br)CN 250.4; ΔH 567.4 - 615.1 = -47.7 kJ/mol